A molecule relaxed and distorted, calculated positions (nm). Atoms in the order of the SMILES, hydrogens last

## N#CC[C@@H](C=O)/C=C\CF

Relaxed:
| atom | x (nm) | y (nm) | z (nm) |
| --- | --- | --- | --- |
| N1 | -0.1101 | -0.1804 | -0.2690 |
| C2 | -0.1426 | -0.1376 | -0.1667 |
| C3 | -0.1800 | -0.0811 | -0.0371 |
| C4 | -0.0688 | 0.0082 | 0.0179 |
| C5 | -0.1132 | 0.0720 | 0.1485 |
| O6 | -0.2173 | 0.0455 | 0.2031 |
| C7 | 0.0581 | -0.0683 | 0.0427 |
| C8 | 0.1811 | -0.0236 | 0.0165 |
| C9 | 0.2093 | 0.1101 | -0.0448 |
| F10 | 0.1492 | 0.2120 | 0.0295 |
| H11 | -0.2010 | -0.1621 | 0.0326 |
| H12 | -0.2721 | -0.0242 | -0.0480 |
| H13 | -0.0487 | 0.0903 | -0.0513 |
| H14 | -0.0416 | 0.1440 | 0.1910 |
| H15 | 0.0461 | -0.1659 | 0.0884 |
| H16 | 0.2659 | -0.0864 | 0.0398 |
| H17 | 0.3161 | 0.1307 | -0.0472 |
| H18 | 0.1694 | 0.1169 | -0.1460 |

536.3 kJ/mol higher:
| atom | x (nm) | y (nm) | z (nm) |
| --- | --- | --- | --- |
| N1 | -0.1100 | -0.1752 | -0.2781 |
| C2 | -0.1331 | -0.1412 | -0.1779 |
| C3 | -0.1830 | -0.0848 | -0.0415 |
| C4 | -0.0803 | -0.0059 | 0.0228 |
| C5 | -0.1308 | 0.0676 | 0.1716 |
| O6 | -0.2125 | 0.0416 | 0.2363 |
| C7 | 0.0588 | -0.0519 | 0.0582 |
| C8 | 0.1804 | -0.0221 | 0.0084 |
| C9 | 0.2052 | 0.1000 | -0.0323 |
| F10 | 0.1323 | 0.2006 | 0.0445 |
| H11 | -0.2231 | -0.1815 | 0.0391 |
| H12 | -0.2771 | -0.0165 | -0.0297 |
| H13 | -0.0368 | 0.0663 | -0.0484 |
| H14 | -0.0386 | 0.1492 | 0.1699 |
| H15 | 0.0666 | -0.1556 | 0.0874 |
| H16 | 0.2683 | -0.0910 | 0.0404 |
| H17 | 0.3230 | 0.1276 | -0.0513 |
| H18 | 0.1809 | 0.1090 | -0.1423 |